Computed conformers (gas phase, atoms numbered as in the SMILES, hydrogens last, ±0.1 kcal/mol):

FC/C=C/C=C\c1ccc(Cl)cc1

conformer	shape	energy above the lowest (kcal/mol)
1	F1-C2-C3-C4 -2°; C3-C4-C5-C6 -176°; C5-C6-C7-C8 39°	0.00
2	F1-C2-C3-C4 1°; C3-C4-C5-C6 43°; C5-C6-C7-C8 45°	3.55

FC/C=C/C=C/c1ccccc1

conformer	shape	energy above the lowest (kcal/mol)
1	F1-C2-C3-C4 -120°; C3-C4-C5-C6 179°; C5-C6-C7-C8 -6°	0.00
2	F1-C2-C3-C4 2°; C3-C4-C5-C6 34°; C5-C6-C7-C8 12°	3.36

FC/C=C\C=C/c1ccccc1

conformer	shape	energy above the lowest (kcal/mol)
1	F1-C2-C3-C4 132°; C3-C4-C5-C6 -173°; C5-C6-C7-C8 41°	0.00
2	F1-C2-C3-C4 -12°; C3-C4-C5-C6 173°; C5-C6-C7-C8 -41°	1.01
3	F1-C2-C3-C4 -142°; C3-C4-C5-C6 -48°; C5-C6-C7-C8 141°	1.10
4	F1-C2-C3-C4 128°; C3-C4-C5-C6 -56°; C5-C6-C7-C8 147°	3.11

FC/C=C\C=C\c1ccccc1

conformer	shape	energy above the lowest (kcal/mol)
1	F1-C2-C3-C4 125°; C3-C4-C5-C6 179°; C5-C6-C7-C8 174°	0.00
2	F1-C2-C3-C4 90°; C3-C4-C5-C6 -37°; C5-C6-C7-C8 165°	2.21
3	F1-C2-C3-C4 143°; C3-C4-C5-C6 36°; C5-C6-C7-C8 16°	2.23

Fc1ccc(/C=C/C=C/Br)cc1

conformer	shape	energy above the lowest (kcal/mol)
1	C4-C5-C6-C7 0°; C6-C7-C8-C9 -180°	0.00
2	C4-C5-C6-C7 14°; C6-C7-C8-C9 34°	3.06

Fc1ccc(/C=C\C=C/Br)cc1

conformer	shape	energy above the lowest (kcal/mol)
1	C4-C5-C6-C7 41°; C6-C7-C8-C9 -173°	0.00
2	C4-C5-C6-C7 144°; C6-C7-C8-C9 -55°	4.05